Geometry and vibrations (calculated, isolated molecules, Å, at the energy minimum):

**CC(C)(C)Sc1cccnc1C#N, C10H12N2S**

25
C10H12N2S
C -0.7791 -0.5213 1.7429
C -1.3963 0.3845 0.6881
C -2.9113 0.4415 0.8559
C -0.8026 1.7831 0.7639
S -1.1865 -0.3298 -1.0024
C 0.5681 -0.4063 -1.1757
C 1.2933 0.6737 -1.6794
C 2.6645 0.5583 -1.8408
C 3.2761 -0.6454 -1.5043
N 2.6129 -1.6995 -1.0347
C 1.2905 -1.5713 -0.8786
C 0.6135 -2.7405 -0.3666
N 0.0911 -3.6803 0.0613
H 0.3012 -0.5999 1.6182
H -0.9679 -0.0977 2.7315
H -1.2039 -1.5222 1.7018
H -3.3492 -0.5541 0.7960
H -3.3679 1.0719 0.0930
H -3.1451 0.8624 1.8344
H 0.2793 1.7639 0.6348
H -1.2354 2.4339 0.0050
H -1.0119 2.2091 1.7473
H 0.7708 1.5822 -1.9429
H 3.2520 1.3778 -2.2278
H 4.3437 -0.7739 -1.6209

Vibrational wavenumbers, cm⁻¹: 40, 67, 78, 127, 139, 233, 236, 254, 266, 288, 306, 318, 360, 381, 393, 395, 432, 499, 525, 571, 589, 593, 679, 783, 818, 820, 830, 949, 954, 970, 976, 1009, 1048, 1051, 1060, 1088, 1156, 1201, 1214, 1258, 1262, 1269, 1280, 1401, 1404, 1430, 1440, 1468, 1480, 1490, 1493, 1505, 1507, 1522, 1596, 1610, 2286, 3027, 3030, 3034, 3099, 3103, 3112, 3120, 3122, 3132, 3185, 3200, 3214
Zero-point energy: 525.0 kJ/mol
Entropy at 298.15 K (vibrations below 60 cm^-1 counted as 60): 471.8 J/(mol K)
Rotational constants (GHz): 1.101, 0.585, 0.453

**CC(C)(C)Sc1ccco1, C8H12OS**

22
C8H12OS
C 1.6239 -1.7502 1.5087
C 0.7180 -0.6870 0.8978
C -0.6601 -0.7271 1.5396
C 1.3423 0.6930 1.0423
S 0.6107 -1.1689 -0.8804
C -0.4019 0.0639 -1.5518
C -1.7342 0.0892 -1.8356
C -2.0036 1.3567 -2.4349
C -0.8141 2.0083 -2.4725
O 0.1749 1.2457 -1.9474
H 1.7427 -1.5505 2.5744
H 2.6102 -1.7387 1.0455
H 1.1958 -2.7457 1.3925
H -0.5765 -0.4698 2.5976
H -1.3323 -0.0110 1.0681
H -1.0989 -1.7205 1.4570
H 1.4667 0.9244 2.1024
H 2.3168 0.7318 0.5585
H 0.7100 1.4596 0.5976
H -2.4247 -0.7114 -1.6385
H -2.9464 1.7306 -2.7910
H -0.5190 2.9776 -2.8298

Vibrational wavenumbers, cm⁻¹: 26, 70, 94, 226, 250, 262, 278, 281, 298, 327, 367, 397, 414, 523, 590, 612, 666, 757, 831, 836, 887, 898, 923, 949, 956, 971, 1024, 1049, 1051, 1094, 1140, 1188, 1206, 1244, 1259, 1264, 1401, 1404, 1409, 1428, 1479, 1489, 1492, 1499, 1504, 1507, 1521, 1595, 3027, 3030, 3033, 3102, 3107, 3111, 3118, 3123, 3131, 3260, 3270, 3288
Zero-point energy: 481.7 kJ/mol
Entropy at 298.15 K (vibrations below 60 cm^-1 counted as 60): 423.1 J/(mol K)
Rotational constants (GHz): 2.426, 0.733, 0.718

**CC(C)(C)Sc1cnc(CS[C@H]2N[C@H]3COS[C@]3(C)[C@H]2O)cn1, C15H23N3O2S3**

46
C15H23N3O2S3
C -4.0569 0.3020 -4.2764
C -4.5829 0.6212 -2.8829
C -4.8479 -0.6431 -2.0751
C -5.8658 1.4443 -2.9913
S -3.4529 1.7601 -1.9885
C -1.9057 0.9455 -1.8433
C -0.8672 1.6858 -1.2503
N 0.3493 1.1902 -1.0861
C 0.5600 -0.0668 -1.5130
C 1.9220 -0.6487 -1.3167
S 2.0725 -1.5612 0.2544
C 2.1197 -0.1639 1.4162
N 1.6625 -0.6427 2.7292
C 2.5072 0.0659 3.6766
C 2.6647 -0.3645 5.1136
O 3.9485 0.1580 5.5289
S 4.8277 0.8556 4.2466
C 3.8929 -0.1085 3.0542
C 4.3946 -1.5472 3.0191
C 3.5696 0.4223 1.6561
O 4.4886 0.1255 0.6463
C -0.4712 -0.7920 -2.0933
N -1.7014 -0.2994 -2.2634
H -4.7997 -0.3012 -4.8025
H -3.8916 1.2166 -4.8443
H -3.1291 -0.2604 -4.2266
H -5.2361 -0.3940 -1.0884
H -3.9435 -1.2341 -1.9640
H -5.5949 -1.2443 -2.5978
H -5.7011 2.3618 -3.5553
H -6.2558 1.7030 -2.0070
H -6.6170 0.8504 -3.5128
H -1.0402 2.7009 -0.9151
H 2.6775 0.1335 -1.3449
H 2.1459 -1.3822 -2.0899
H 1.4842 0.6144 0.9913
H 0.6764 -0.4628 2.8567
H 2.2974 1.1440 3.6804
H 1.9094 0.0535 5.7772
H 2.6790 -1.4507 5.2065
H 4.5829 -1.9111 4.0268
H 3.6774 -2.2091 2.5351
H 5.3346 -1.5778 2.4715
H 3.4914 1.5088 1.6946
H 4.3317 -0.7912 0.3827
H -0.3069 -1.8066 -2.4352

Vibrational wavenumbers, cm⁻¹: 8, 18, 25, 32, 57, 65, 80, 105, 115, 135, 161, 195, 201, 221, 234, 242, 255, 261, 273, 273, 285, 290, 307, 312, 336, 345, 368, 378, 398, 410, 416, 449, 469, 488, 507, 525, 533, 560, 580, 598, 625, 650, 674, 681, 702, 733, 775, 796, 832, 847, 862, 878, 896, 922, 932, 950, 952, 953, 973, 973, 978, 1041, 1043, 1047, 1050, 1055, 1096, 1117, 1128, 1137, 1159, 1182, 1184, 1198, 1207, 1222, 1228, 1248, 1252, 1257, 1258, 1291, 1303, 1316, 1320, 1333, 1344, 1358, 1365, 1398, 1399, 1410, 1426, 1427, 1439, 1451, 1468, 1477, 1493, 1496, 1498, 1499, 1503, 1504, 1512, 1529, 1533, 1552, 1612, 2971, 3030, 3032, 3035, 3048, 3054, 3058, 3072, 3081, 3105, 3108, 3109, 3114, 3119, 3130, 3136, 3136, 3150, 3152, 3170, 3173, 3549, 3706
Zero-point energy: 985.1 kJ/mol
Entropy at 298.15 K (vibrations below 60 cm^-1 counted as 60): 680.9 J/(mol K)
Rotational constants (GHz): 0.551, 0.073, 0.070

**CC(C)(C)Sc1cnc(CS[C@H]2N[C@@H]3COS[C@]3(C)[C@H]2O)cn1, C15H23N3O2S3**

46
C15H23N3O2S3
C -2.5457 1.7748 -5.1413
C -2.0191 2.9751 -4.3645
C -3.0355 3.4781 -3.3483
C -1.6514 4.0993 -5.3321
S -0.4093 2.6002 -3.5628
C -0.7250 1.4243 -2.3001
C 0.3311 1.1900 -1.3976
N 0.2223 0.3252 -0.4076
C -0.9403 -0.3402 -0.2788
C -1.0766 -1.3004 0.8602
S -1.0163 -0.4490 2.4668
C 0.4472 -1.1599 3.2554
N 0.4721 -2.6139 3.2150
C 1.8346 -3.0692 3.5187
C 1.9695 -3.6076 4.9332
O 1.8466 -2.4746 5.7901
S 2.9310 -1.3417 5.2072
C 2.7188 -1.7972 3.4410
C 4.0774 -2.0132 2.8006
C 1.8279 -0.7756 2.7163
O 1.9813 -0.9947 1.3389
C -1.9699 -0.1032 -1.1746
N -1.8734 0.7700 -2.1866
H -3.4512 2.0707 -5.6755
H -1.8109 1.4369 -5.8708
H -2.7874 0.9533 -4.4731
H -3.9362 3.7933 -3.8793
H -3.3085 2.6963 -2.6447
H -2.6427 4.3327 -2.7989
H -1.2670 4.9689 -4.8002
H -2.5468 4.3967 -5.8790
H -0.9032 3.7711 -6.0536
H 1.2667 1.7262 -1.4941
H -2.0274 -1.8247 0.7912
H -0.2732 -2.0362 0.8703
H 0.3674 -0.7549 4.2717
H -0.2094 -3.0027 3.8526
H 2.1678 -3.8050 2.7844
H 2.9426 -4.0876 5.0760
H 1.1714 -4.2991 5.2012
H 3.9550 -2.2453 1.7458
H 4.6905 -1.1155 2.8830
H 4.6017 -2.8255 3.3016
H 2.0795 0.2517 2.9918
H 1.4342 -0.3657 0.8334
H -2.9101 -0.6318 -1.0830

Vibrational wavenumbers, cm⁻¹: 12, 26, 38, 47, 65, 89, 97, 101, 110, 152, 165, 190, 203, 223, 228, 237, 256, 266, 273, 285, 290, 307, 323, 329, 349, 359, 378, 387, 397, 410, 416, 421, 445, 484, 504, 539, 572, 598, 641, 659, 684, 696, 730, 740, 761, 787, 792, 796, 832, 860, 864, 892, 893, 927, 932, 944, 951, 952, 953, 973, 980, 996, 1044, 1049, 1052, 1055, 1074, 1101, 1126, 1137, 1158, 1165, 1189, 1207, 1209, 1222, 1243, 1244, 1257, 1259, 1267, 1273, 1291, 1314, 1320, 1323, 1333, 1358, 1362, 1372, 1399, 1400, 1410, 1426, 1437, 1443, 1471, 1477, 1490, 1493, 1496, 1496, 1500, 1504, 1505, 1512, 1529, 1558, 1619, 2997, 3020, 3030, 3032, 3035, 3042, 3044, 3057, 3069, 3105, 3106, 3108, 3114, 3116, 3119, 3128, 3145, 3147, 3152, 3176, 3178, 3519, 3541
Zero-point energy: 986.6 kJ/mol
Entropy at 298.15 K (vibrations below 60 cm^-1 counted as 60): 670.1 J/(mol K)
Rotational constants (GHz): 0.690, 0.072, 0.069